Calculated conformers (isolated molecules, atoms numbered as in the SMILES, hydrogens last, machine-learned potential, ±0.4 kJ/mol)

C=C(F)N1C[C@@H](C)[C@@H]([Si](C)(C)C)S[C@]1(C#N)C(F)F:

| conformer | shape | relative energy (kJ/mol) |
| --- | --- | --- |
| 1 | C1-C2-N4-C5 -67°; C6-C8-Si9-C10 84°; S13-C14-C17-F18 56° | 0.0 |
| 2 | C1-C2-N4-C5 78°; C6-C8-Si9-C10 77°; S13-C14-C17-F18 60° | 0.2 |
| 3 | C1-C2-N4-C5 -117°; C6-C8-Si9-C10 -46°; S13-C14-C17-F18 -74° | 0.4 |
| 4 | C1-C2-N4-C5 135°; C6-C8-Si9-C10 -40°; S13-C14-C17-F18 61° | 1.1 |

C=C(F)N1C[C@@H](C)[C@H]([Si](C)(C)C)S[C@@]1(C#N)C(F)F:

| conformer | shape | relative energy (kJ/mol) |
| --- | --- | --- |
| 1 | C1-C2-N4-C5 126°; C6-C8-Si9-C10 -69°; S13-C14-C17-F18 -61° | 0.0 |
| 2 | C1-C2-N4-C5 134°; C6-C8-Si9-C10 85°; S13-C14-C17-F18 -176° | 6.8 |
| 3 | C1-C2-N4-C5 120°; C6-C8-Si9-C10 170°; S13-C14-C17-F18 71° | 8.6 |
| 4 | C1-C2-N4-C5 -49°; C6-C8-Si9-C10 169°; S13-C14-C17-F18 59° | 10.1 |
| 5 | C1-C2-N4-C5 25°; C6-C8-Si9-C10 72°; S13-C14-C17-F18 66° | 14.0 |

C=C(F)N1C[C@@H](C)[C@H]([Si](C)(C)C)S[C@]1(C#N)C(F)F:

| conformer | shape | relative energy (kJ/mol) |
| --- | --- | --- |
| 1 | C1-C2-N4-C5 112°; C6-C8-Si9-C10 84°; S13-C14-C17-F18 -61° | 0.0 |
| 2 | C1-C2-N4-C5 4°; C6-C8-Si9-C10 -156°; S13-C14-C17-F18 60° | 0.1 |
| 3 | C1-C2-N4-C5 112°; C6-C8-Si9-C10 -39°; S13-C14-C17-F18 165° | 0.6 |
| 4 | C1-C2-N4-C5 -14°; C6-C8-Si9-C10 51°; S13-C14-C17-F18 54° | 3.9 |
| 5 | C1-C2-N4-C5 160°; C6-C8-Si9-C10 48°; S13-C14-C17-F18 54° | 7.7 |